Calculated conformers (gas phase, atoms numbered as in the SMILES, hydrogens last, ±0.004 eV)

NCc1nc(N)cc(Br)n1

conformer,shape,ΔE (eV)
1,H11-N1-C2-C3 -50°; N1-C2-C3-N4 -150°; N4-C5-N6-H15 -164°,0.000
2,H11-N1-C2-C3 -51°; N1-C2-C3-N4 35°; N4-C5-N6-H15 -164°,0.017
3,H11-N1-C2-C3 -167°; N1-C2-C3-N4 -147°; N4-C5-N6-H15 15°,0.034
4,H11-N1-C2-C3 168°; N1-C2-C3-N4 -29°; N4-C5-N6-H15 16°,0.045

NCc1nc(O)cc(Cc2ccccc2)n1

conformer,shape,ΔE (eV)
1,H17-N1-C2-C3 62°; N1-C2-C3-N4 -168°; N4-C5-O6-H21 0°; C7-C8-C9-C10 106°; C8-C9-C10-C11 -83°,0.000
2,H17-N1-C2-C3 49°; N1-C2-C3-N4 162°; N4-C5-O6-H21 0°; C7-C8-C9-C10 -86°; C8-C9-C10-C11 112°,0.003
3,H17-N1-C2-C3 51°; N1-C2-C3-N4 -21°; N4-C5-O6-H21 0°; C7-C8-C9-C10 -93°; C8-C9-C10-C11 114°,0.014
4,H17-N1-C2-C3 -160°; N1-C2-C3-N4 -155°; N4-C5-O6-H21 0°; C7-C8-C9-C10 10°; C8-C9-C10-C11 -92°,0.017
5,H17-N1-C2-C3 48°; N1-C2-C3-N4 150°; N4-C5-O6-H21 0°; C7-C8-C9-C10 67°; C8-C9-C10-C11 -112°,0.019

Nc1cc(O)nc(Br)n1

conformer,shape,ΔE (eV)
1,H10-N1-C2-C3 -168°; C3-C4-O5-H13 -180°,0.000
2,H10-N1-C2-C3 167°; C3-C4-O5-H13 0°,0.223